Computed tautomers (gas phase, 298.15 K, from a machine-learned potential, ±2 kJ/mol)

tautomer A: tautomer B; ΔH (A to B) (kJ/mol); ΔG (A to B) (kJ/mol); B at equilibrium (%)
NC(=O)c1cc(C(=O)O)[nH]n1: NC(O)=C1C=C(C(=O)O)N=N1; 111; 113; <1
NC(=O)c1cc(C(=O)O)[nH]n1: N=C(O)C1=CC(C(=O)O)N=N1; 194; 195; <1
NC(=O)c1cc(C(=O)O)[nH]n1: NC(=O)C1C=C(C(=O)O)N=N1; 141; 142; <1
NC(=O)c1cc(C(=O)O)[nH]n1: NC(=O)C1=CC(=C(O)O)N=N1; 128; 129; <1
NC(=O)c1cc(C(F)(F)F)n[nH]1: NC(=O)C1C=C(C(F)(F)F)N=N1; 125; 127; <1
NC(=O)c1cc(C(F)(F)F)n[nH]1: N=C(O)c1cc(C(F)(F)F)[nH]n1; 56; 60; <1
NC(=O)c1cc(C(F)(F)F)n[nH]1: N=C(O)C1C=C(C(F)(F)F)N=N1; 184; 187; <1
NC(=O)c1cc(C(F)(F)F)n[nH]1: N=C(O)c1cc(C(F)(F)F)n[nH]1; 53; 57; <1